# Geometry (calculated, isolated molecules, Å, at the energy minimum)

29
C12H12N2O2S
H 0.87 2.00 -2.12
O 1.81 -0.89 0.26
O 3.06 -0.87 -4.18
C -1.14 -1.73 1.02
C 0.17 2.09 -1.29
C -2.62 -2.39 2.64
H -0.80 2.37 -1.69
H 1.75 1.12 0.89
H -3.06 -3.23 3.17
C -0.94 0.81 0.57
C 2.55 -0.13 -0.71
S -2.66 1.63 2.35
H 1.42 -0.92 -2.47
H -0.39 -2.01 0.29
H -3.73 -0.91 3.71
C -2.40 -0.08 2.22
C 0.09 0.78 -0.52
H -1.34 2.95 0.78
N -1.71 -2.72 1.70
C 2.38 -0.55 -2.11
C -1.45 -0.38 1.23
H -0.17 -0.02 -1.21
H 0.53 2.91 -0.65
C 1.45 0.47 0.06
N 3.39 -0.46 -2.88
C -1.52 1.93 1.08
H 3.57 0.10 -0.43
H 3.89 -0.78 -4.64
C -3.00 -1.10 2.95
SMILES: C[C@H](c1csc2ccncc12)[C@H]1O[C@H]1/C=N/O

29
C12H12N2O2S
C 0.12 -1.33 -1.53
C 1.29 0.15 1.35
C 1.16 3.76 -1.21
H 1.11 -0.71 1.99
C -1.93 -4.21 0.03
C -1.20 -3.12 -0.44
C 0.11 0.34 0.39
H 0.71 -0.76 -2.23
H -2.09 -5.10 -0.57
C -0.25 -0.96 -0.27
H 1.88 6.62 -1.00
H -3.01 -4.94 1.72
H 0.58 3.80 -2.12
C 0.35 1.41 -0.65
O 1.57 1.35 -1.39
H 2.20 -0.04 0.78
H 1.99 2.50 0.36
C 1.35 2.47 -0.52
N -2.28 -3.05 2.12
O 1.41 5.92 -1.47
S -0.43 -2.91 -1.98
C -1.59 -2.02 1.65
H -0.51 1.62 -1.28
H -1.48 -1.18 2.32
H -0.76 0.67 0.97
C -2.44 -4.12 1.31
C -1.02 -1.99 0.37
H 1.44 1.02 1.98
N 1.70 4.79 -0.70
SMILES: C[C@H](c1csc2ccncc12)[C@@H]1O[C@H]1/C=N/O

36
C11H16N4O2S3
C 0.42 1.96 -0.09
H 4.12 0.14 -2.88
C -3.11 -1.28 2.58
N -3.14 -0.62 0.36
C 3.26 0.78 -3.01
H -5.12 0.01 0.08
O 1.62 -1.67 2.58
H -0.47 2.54 -1.98
C -0.76 -2.40 0.02
C -0.11 -0.20 1.20
H -0.66 -2.04 2.13
H 1.41 1.97 0.36
H -2.75 -1.66 3.52
H -1.31 -3.33 0.16
C -0.96 -1.49 1.23
H 0.77 3.63 -1.40
H 0.36 -0.05 -0.89
H -0.21 2.59 0.53
S 1.59 -0.52 1.73
H -1.20 0.59 -0.43
N 2.94 1.19 -4.22
H 3.08 -1.63 0.55
N 2.33 -0.98 0.34
C -4.37 -0.39 0.74
S -4.72 -0.76 2.37
O 2.11 0.72 2.20
H 2.62 -0.20 -0.24
H -1.15 -1.92 -0.88
H 0.29 -2.63 -0.13
N 2.51 1.15 -1.94
C -0.15 0.55 -0.13
C -2.41 -1.14 1.41
H -0.45 0.45 2.00
C 1.53 1.92 -2.36
S 1.59 2.13 -4.06
C 0.50 2.58 -1.48
SMILES: C[C@H](c1cscn1)[C@H](CCCc1ncns1)S(N)(=O)=O

49
C16H26BN3O2S
H 2.04 -2.57 1.29
H 0.87 -1.42 1.90
H 3.11 -0.60 2.59
H -0.22 -2.53 -1.10
H -0.03 0.86 3.75
H 1.60 2.18 -0.28
H -2.01 1.71 -2.04
H -1.59 2.58 0.10
C -0.56 0.81 0.37
H -2.39 0.28 -0.62
N -1.58 -3.39 1.46
H -0.00 3.07 1.30
C -1.97 -1.44 0.44
C 1.88 1.13 -0.23
O -0.03 2.60 2.14
H -2.91 1.70 1.43
C 0.66 0.19 -0.43
H 3.74 -0.94 0.99
C 2.59 0.88 1.12
H -3.93 0.28 1.19
H -0.30 1.29 -3.61
C 1.33 -1.21 -0.22
B -0.23 1.28 1.88
C 1.70 -1.54 1.21
H 3.54 1.42 1.09
C 0.03 1.38 -2.57
C -2.91 0.61 1.41
C 0.13 0.04 -1.89
H -1.07 3.19 -2.09
H 0.24 -1.57 -3.36
C 2.86 -0.58 1.53
H -0.91 -0.31 -1.78
S -2.51 -3.85 0.12
C -1.94 0.06 0.35
H 1.83 -1.00 -2.81
H -3.19 -1.99 -1.31
N -0.79 2.13 -0.33
O -0.22 0.41 2.92
C 0.80 -1.20 -2.49
N -1.41 -2.12 1.48
H -2.64 0.25 2.40
C 0.78 -2.16 -1.29
H 1.45 -3.01 -1.42
H 2.31 -1.02 -0.67
C -1.03 2.15 -1.79
H 2.02 1.36 1.91
H 0.98 1.90 -2.56
C -2.65 -2.27 -0.42
H 2.58 0.95 -1.05
SMILES: C[C@H](c1csnn1)[C@]1(B(O)O)NCC[C@H]2CC[C@@H]3CCCC[C@]321